Reaction energies, computed (isolated molecules, 298.15 K, ±0.9 kcal/mol):

reaction                                                                                                    reaction enthalpy (kcal/mol)  Gibbs energy of reaction (kcal/mol)  log10 K
CC(C)(C)c1cccc(C=CCC(N)=O)c1 + chlorine (ClCl) = CC(C)(C)c1cc(Cl)cc(C=CCC(N)=O)c1 + hydrogen chloride (Cl)  -29.6                         -29.0                                21.3